Dissociation curves of NBCBr and pyrrole, c1cc[nH]c1, Br···H (calculated, isolated molecules, molecules kept rigid in the shapes that they have in contact, zero with the same shapes far apart, ±0.4 kJ/mol)

{"distance_angstrom": 2.35, "interaction_energy_kj_per_mol": -20}
{"distance_angstrom": 2.55, "interaction_energy_kj_per_mol": -32}
{"distance_angstrom": 2.75, "interaction_energy_kj_per_mol": -34}
{"distance_angstrom": 2.95, "interaction_energy_kj_per_mol": -33}
{"distance_angstrom": 3.15, "interaction_energy_kj_per_mol": -29}
{"distance_angstrom": 3.45, "interaction_energy_kj_per_mol": -24}
{"distance_angstrom": 3.75, "interaction_energy_kj_per_mol": -19}
{"distance_angstrom": 4.25, "interaction_energy_kj_per_mol": -12}
{"distance_angstrom": 4.75, "interaction_energy_kj_per_mol": -8}
{"distance_angstrom": 5.75, "interaction_energy_kj_per_mol": -3}
{"distance_angstrom": 6.75, "interaction_energy_kj_per_mol": -2}
{"distance_angstrom": 8.75, "interaction_energy_kj_per_mol": -1}